**Tautomeric equilibria, calculated (isolated molecules, 298.15 K, from a machine-learned potential, ±2 kJ/mol)**

tautomer A	tautomer B	ΔH (A to B) (kJ/mol)	ΔG (A to B) (kJ/mol)
CC(=O)c1cnc(C(C)C)nc1	CC(O)=c1cnc(=C(C)C)nc1	107.7	106.2
CC(=O)c1cnc(C(C)C)nc1	C=C(O)C1C=NC(=C(C)C)N=C1	159.4	159.7
CC(=O)c1cnc(C(C)C)nc1	C=C(O)c1cnc(C(C)C)nc1	48.3	50.1
CC(=O)c1cnc(C(N)=O)nc1	C=C(O)c1cnc(C(N)=O)nc1	44.9	46.5
CC(=O)c1cnc(C(N)=O)nc1	C=C(O)c1cnc(C(=N)O)nc1	89.1	93.9
CC(=O)c1cnc(C(N)=O)nc1	CC(=O)c1cnc(C(=N)O)nc1	45.8	48.8
CC(=O)c1cnc(C)nc1	C=C1N=CC(C(C)=O)=CN1	83.5	86.4
CC(=O)c1cnc(C)nc1	C=C(O)c1cnc(C)nc1	48.2	49.9
CC(=O)c1cnc(C)nc1	C=C1N=CC(C(=C)O)C=N1	180.6	184.9
CC(=O)c1cnc(C)nc1	C=c1ncc(=C(C)O)cn1	128.3	131.4
CC(=O)c1cnc(C=O)nc1	C=C(O)c1cnc(C=O)nc1	43.3	45.2
CC(=O)c1cnc(CO)nc1	C=C(O)c1cnc(CO)nc1	46.3	48.2
CC(=O)c1cnc(Cl)nc1	C=C(O)c1cnc(Cl)nc1	45.7	47.5